Calculated geometry and vibrations (gas phase, Å, at the energy minimum):

Cc1ccc(N[C@H](CCl)C(=O)O)cc1, C10H12ClNO2:

26
Cc1ccc(N[C@H](CCl)C(=O)O)cc1
O 3.57 -1.53 0.79
H -1.76 4.15 1.32
C 2.40 -1.74 0.61
H 1.31 0.59 0.93
H 0.13 2.59 1.65
H 0.73 -2.35 1.13
H -2.22 -0.74 -1.11
N 0.26 -1.42 -0.56
H -2.95 3.13 2.13
C 2.15 -2.47 -1.70
H 2.07 -0.43 -1.04
H -3.39 1.29 -0.38
C 0.28 0.72 0.63
Cl 1.45 -2.18 -3.32
H -0.19 -1.80 -1.39
H 3.23 -2.45 -1.79
O 1.62 -2.34 1.52
C -1.71 -0.01 -0.50
C -2.36 1.14 -0.08
C -2.45 3.32 1.18
C -0.37 -0.23 -0.15
H 1.83 -3.46 -1.39
C -0.39 1.87 1.05
C 1.70 -1.41 -0.71
C -1.72 2.10 0.70
H -3.21 3.63 0.46

Frequencies (harmonic, cm-1): 28, 31, 47, 71, 89, 123, 132, 175, 239, 281, 308, 358, 369, 376, 414, 504, 550, 567, 636, 652, 683, 709, 727, 781, 800, 811, 830, 833, 848, 906, 936, 948, 974, 1010, 1036, 1066, 1074, 1139, 1147, 1208, 1216, 1231, 1247, 1274, 1281, 1324, 1336, 1350, 1374, 1402, 1420, 1436, 1486, 1496, 1497, 1524, 1561, 1640, 1671, 1842, 3039, 3052, 3094, 3105, 3127, 3167, 3173, 3177, 3184, 3196, 3547, 3585
Zero-point energy: 130.8 kcal/mol
Entropy at 298.15 K (vibrations below 60 cm^-1 counted as 60): 497.2 J/(mol K)
Rotational constants (GHz): 0.951, 0.337, 0.273

N#C[C@H](NC(=O)O)C(=O)O, C4H4N2O4:

14
N#C[C@H](NC(=O)O)C(=O)O
C -1.08 -0.44 1.38
O 0.26 1.10 -2.35
H 0.67 -1.33 0.89
C 0.09 0.11 -1.47
O -0.37 -0.97 -1.73
C 1.99 0.79 -0.08
H -0.04 0.79 -3.21
N 0.21 -0.44 0.93
O -1.33 -1.55 2.09
C 0.55 0.53 -0.07
N 3.13 0.97 -0.10
H 0.03 1.46 0.17
H -2.24 -1.48 2.38
O -1.87 0.45 1.19

Frequencies (harmonic, cm-1): 24, 53, 82, 131, 136, 280, 295, 398, 423, 460, 487, 549, 573, 614, 643, 669, 740, 789, 910, 1002, 1052, 1166, 1183, 1233, 1284, 1306, 1383, 1403, 1566, 1817, 1844, 2306, 3095, 3630, 3769, 3813
Zero-point energy: 58.8 kcal/mol
Entropy at 298.15 K (vibrations below 60 cm^-1 counted as 60): 412.7 J/(mol K)
Rotational constants (GHz): 1.969, 0.975, 0.775

N#C[C@H](NCO)C(=O)O, C4H6N2O3:

15
N#C[C@H](NCO)C(=O)O
N -0.62 -0.49 -0.92
H -1.09 0.45 0.87
O 0.36 1.71 -1.15
H 1.22 1.32 -1.34
H -1.58 1.30 -1.34
O 1.91 -0.38 0.30
C -0.64 0.80 -1.57
H 0.11 -1.08 -1.29
N -1.38 -2.59 1.66
C -1.01 -1.62 1.16
H -0.60 0.62 -2.65
O 0.98 0.23 2.26
H 1.91 0.30 2.51
C -0.50 -0.40 0.51
C 0.94 -0.18 0.99

Frequencies (harmonic, cm-1): 47, 94, 124, 142, 190, 252, 324, 396, 420, 438, 544, 588, 601, 647, 743, 757, 905, 975, 1033, 1046, 1101, 1173, 1196, 1263, 1277, 1353, 1381, 1402, 1441, 1517, 1532, 1825, 2299, 3066, 3085, 3126, 3539, 3766, 3813
Zero-point energy: 70.6 kcal/mol
Entropy at 298.15 K (vibrations below 60 cm^-1 counted as 60): 395.2 J/(mol K)
Rotational constants (GHz): 2.192, 1.384, 0.988

N#C[C@H](NOC(F)(F)F)C(=O)O, C4H3F3N2O3:

15
N#C[C@H](NOC(F)(F)F)C(=O)O
F 0.66 -3.19 -0.36
H 0.37 3.41 -0.54
F 1.01 -2.32 -2.30
F -0.92 -2.14 -1.36
C -1.35 0.75 1.63
O 1.51 1.71 0.56
O 0.84 -0.98 -0.64
N 0.17 -0.74 0.61
N -1.95 0.97 2.59
H -1.23 0.38 -0.42
O -0.25 2.68 -0.46
C -0.56 0.50 0.42
C 0.39 -2.16 -1.15
H 0.95 -0.56 1.24
C 0.37 1.69 0.19

Frequencies (harmonic, cm-1): 37, 50, 60, 79, 124, 170, 193, 305, 307, 408, 427, 438, 500, 545, 597, 618, 640, 660, 691, 745, 858, 886, 961, 1029, 1091, 1161, 1203, 1243, 1259, 1292, 1304, 1330, 1406, 1520, 1840, 2305, 3116, 3476, 3761
Zero-point energy: 55.2 kcal/mol
Entropy at 298.15 K (vibrations below 60 cm^-1 counted as 60): 448.5 J/(mol K)
Rotational constants (GHz): 1.539, 0.558, 0.481

N#C[C@H](Nc1ccc(F)cc1)C(=O)O, C9H7FN2O2:

21
N#C[C@H](Nc1ccc(F)cc1)C(=O)O
C 0.88 -1.28 -1.23
C -0.45 -0.11 2.00
C 0.17 -0.06 0.75
H 0.06 -2.05 0.46
C 0.35 1.18 0.14
C -0.07 2.35 0.78
O -0.05 -0.54 -3.29
H 0.07 3.32 0.32
H -0.87 -0.45 -3.80
H -1.35 1.00 3.61
O -1.49 -1.25 -1.72
N 0.62 -1.26 0.18
H -0.59 -1.07 2.48
C 1.44 -2.58 -1.62
H 0.81 1.27 -0.83
C -0.38 -1.03 -2.09
H 1.62 -0.52 -1.49
C -0.67 2.26 2.02
F -1.07 3.38 2.64
N 1.84 -3.62 -1.93
C -0.87 1.04 2.64

Frequencies (harmonic, cm-1): 31, 38, 53, 94, 124, 142, 232, 256, 314, 358, 401, 418, 422, 425, 498, 541, 559, 600, 623, 653, 675, 716, 741, 801, 808, 839, 872, 897, 936, 960, 1027, 1032, 1120, 1154, 1183, 1187, 1265, 1279, 1286, 1315, 1334, 1350, 1389, 1445, 1535, 1560, 1654, 1670, 1842, 2303, 3090, 3185, 3197, 3219, 3219, 3575, 3760
Zero-point energy: 94.6 kcal/mol
Entropy at 298.15 K (vibrations below 60 cm^-1 counted as 60): 466.6 J/(mol K)
Rotational constants (GHz): 1.584, 0.355, 0.324

N#C[C@H](Nc1ccccc1)C(=O)O, C9H8N2O2:

21
N#C[C@H](Nc1ccccc1)C(=O)O
C 0.95 -2.69 -1.11
C 2.23 -1.33 0.49
N -0.15 -1.02 0.23
H 1.32 -0.62 -1.23
C -0.55 0.31 0.34
H 1.43 1.16 0.28
O 2.11 -3.09 -1.63
C 1.08 -1.33 -0.43
H -0.88 -1.67 -0.04
H -1.76 3.97 0.76
C -0.08 2.67 0.50
N 3.13 -1.30 1.21
C 0.37 1.36 0.36
H 0.65 3.47 0.52
C -1.91 0.60 0.49
O -0.08 -3.30 -1.20
C -1.43 2.96 0.64
H -3.40 2.11 0.75
C -2.34 1.91 0.64
H 1.96 -3.95 -2.05
H -2.63 -0.21 0.49

Frequencies (harmonic, cm-1): 41, 55, 62, 103, 141, 205, 253, 277, 336, 409, 419, 457, 516, 528, 562, 598, 622, 646, 668, 703, 727, 764, 833, 855, 895, 928, 976, 993, 997, 1014, 1050, 1108, 1168, 1173, 1203, 1206, 1266, 1300, 1337, 1355, 1367, 1401, 1472, 1529, 1548, 1641, 1659, 1832, 2296, 2978, 3173, 3184, 3194, 3200, 3214, 3575, 3771
Zero-point energy: 99.8 kcal/mol
Entropy at 298.15 K (vibrations below 60 cm^-1 counted as 60): 448.2 J/(mol K)
Rotational constants (GHz): 1.665, 0.459, 0.385